**Computed bond dissociation enthalpies (isolated molecules, 298.15 K, ±2 kJ/mol)**

C[Si](C)(C)c1ccc2nc(Cl)nnc2c1:

bond  radicals formed                          bond dissociation enthalpy (kJ/mol)
C-Si  [CH3] + C[Si](C)c1ccc2nc(Cl)nnc2c1       383.5
C-Si  C[Si](C)C + Clc1nnc2c[c]ccc2n1           438.1
C-Cl  C[Si](C)(C)c1ccc2n[c]nnc2c1 + [Cl]       392.5
C-H   [CH2][Si](C)(C)c1ccc2nc(Cl)nnc2c1 + [H]  424.1
C-H   C[Si](C)(C)c1[c]cc2nc(Cl)nnc2c1 + [H]    464.7
C-H   C[Si](C)(C)c1c[c]c2nc(Cl)nnc2c1 + [H]    480.3
C-H   C[Si](C)(C)c1[c]c2nnc(Cl)nc2cc1 + [H]    474.2

[N-]=[N+]=NC(=O)c1ccc(O)cc1:

bond  radicals formed                      bond dissociation enthalpy (kJ/mol)
C-N   [N]=[N+]=[N-] + O=[C]c1ccc(O)cc1     330.4
C-C   [N-]=[N+]=N[C]=O + Oc1cc[c]cc1       446.4
C-O   [N-]=[N+]=NC(=O)c1cc[c]cc1 + [OH]    471.8
C-H   [N-]=[N+]=NC(=O)c1[c]cc(O)cc1 + [H]  475.5
C-H   [N-]=[N+]=NC(=O)c1c[c]c(O)cc1 + [H]  475.9
O-H   [N-]=[N+]=NC(=O)c1ccc([O])cc1 + [H]  375.0

C=CC(CCO)OC#N:

bond  radicals formed           bond dissociation enthalpy (kJ/mol)
C-C   [CH]=C + N#CO[CH]CCO      429.6
C-C   C=C[CH]OC#N + [CH2]CO     331.4
C-C   [CH2]C(C=C)OC#N + [CH2]O  372.7
C-O   [CH2]CC(C=C)OC#N + [OH]   397.9
C-O   C=C[CH]CCO + N#C[O]       232.3
C-O   C=CC([O])CCO + [C]#N      462.3
C-H   [CH]=CC(CCO)OC#N + [H]    469.5
C-H   C=[C]C(CCO)OC#N + [H]     462.1
C-H   C=C[C](CCO)OC#N + [H]     359.9
C-H   C=CC([CH]CO)OC#N + [H]    424.8
C-H   C=CC(C[CH]O)OC#N + [H]    398.9
O-H   C=CC(CC[O])OC#N + [H]     442.6

CC(C)CC(=S)Cc1ccccc1:

bond  radicals formed                 bond dissociation enthalpy (kJ/mol)
C-C   [CH3] + C[CH]CC(=S)Cc1ccccc1    368.8
C-C   C[CH]C + [CH2]C(=S)Cc1ccccc1    296.7
C-C   [CH2]C(C)C + S=[C]Cc1ccccc1     361.9
C-C   CC(C)C[C]=S + [CH2]c1ccccc1     304.1
C-C   [CH2]C(=S)CC(C)C + [c]1ccccc1   356.1
C-H   [CH2]C(C)CC(=S)Cc1ccccc1 + [H]  428.7
C-H   C[C](C)CC(=S)Cc1ccccc1 + [H]    403.1
C-H   CC(C)[CH]C(=S)Cc1ccccc1 + [H]   341.0
C-H   CC(C)CC(=S)[CH]c1ccccc1 + [H]   331.6
C-H   CC(C)CC(=S)Cc1[c]cccc1 + [H]    470.6
C-H   CC(C)CC(=S)Cc1c[c]ccc1 + [H]    471.5
C-H   CC(C)CC(=S)Cc1cc[c]cc1 + [H]    472.5

CC(F)N(C)C:

bond  radicals formed       bond dissociation enthalpy (kJ/mol)
C-C   [CH3] + CN(C)[CH]F    376.9
C-F   C[CH]N(C)C + [F]      475.3
C-N   C[CH]F + C[N]C        361.6
C-N   C[N]C(C)F + [CH3]     340.2
C-H   [CH2]C(F)N(C)C + [H]  429.2
C-H   C[C](F)N(C)C + [H]    406.7
C-H   [CH2]N(C)C(C)F + [H]  394.0

CCC1COC(CO)C1:

bond  radicals formed           bond dissociation enthalpy (kJ/mol)
C-C   [CH3] + [CH2]C1COC(CO)C1  373.5
C-C   [CH2]C + OCC1C[CH]CO1     364.1
C-C   CCC1C[CH]OC1 + [CH2]O     353.2
C-O   [CH2]C1CC(CC)CO1 + [OH]   405.2
C-H   [CH2]CC1COC(CO)C1 + [H]   424.2
C-H   C[CH]C1COC(CO)C1 + [H]    413.4
C-H   CC[C]1COC(CO)C1 + [H]     405.6
C-H   CCC1[CH]OC(CO)C1 + [H]    392.5
C-H   CCC1CO[C](CO)C1 + [H]     392.1
C-H   CCC1COC([CH]O)C1 + [H]    397.5
O-H   CCC1COC(C[O])C1 + [H]     447.7
C-H   CCC1[CH]C(CO)OC1 + [H]    414.0